Bond strengths (calculated, isolated molecules, 298.15 K, from a machine-learned potential, ±0.4 kcal/mol):

C#CCCCO:

{"bond": "C-C", "radicals_formed": "C#C[CH2] + [CH2]CO", "bond_dissociation_enthalpy_kcal_per_mol": 79.3}
{"bond": "C-C", "radicals_formed": "C#CC[CH2] + [CH2]O", "bond_dissociation_enthalpy_kcal_per_mol": 87.9}
{"bond": "C-H", "radicals_formed": "C#C[CH]CCO + [H]", "bond_dissociation_enthalpy_kcal_per_mol": 88.4}
{"bond": "C-H", "radicals_formed": "C#CCC[CH]O + [H]", "bond_dissociation_enthalpy_kcal_per_mol": 94.2}
{"bond": "C-O", "radicals_formed": "C#CCC[CH2] + [OH]", "bond_dissociation_enthalpy_kcal_per_mol": 94.7}
{"bond": "C-H", "radicals_formed": "C#CC[CH]CO + [H]", "bond_dissociation_enthalpy_kcal_per_mol": 100.8}
{"bond": "O-H", "radicals_formed": "C#CCCC[O] + [H]", "bond_dissociation_enthalpy_kcal_per_mol": 105.0}
{"bond": "C-C", "radicals_formed": "[C]#C + [CH2]CCO", "bond_dissociation_enthalpy_kcal_per_mol": 125.8}
{"bond": "C-H", "radicals_formed": "[C]#CCCCO + [H]", "bond_dissociation_enthalpy_kcal_per_mol": 133.0}

O=COCCCl:

{"bond": "C-Cl", "radicals_formed": "[CH2]COC=O + [Cl]", "bond_dissociation_enthalpy_kcal_per_mol": 84.2}
{"bond": "C-C", "radicals_formed": "[CH2]OC=O + [CH2]Cl", "bond_dissociation_enthalpy_kcal_per_mol": 87.4}
{"bond": "C-O", "radicals_formed": "[O]C=O + [CH2]CCl", "bond_dissociation_enthalpy_kcal_per_mol": 90.2}
{"bond": "C-H", "radicals_formed": "O=CO[CH]CCl + [H]", "bond_dissociation_enthalpy_kcal_per_mol": 96.8}
{"bond": "C-H", "radicals_formed": "O=COC[CH]Cl + [H]", "bond_dissociation_enthalpy_kcal_per_mol": 97.4}
{"bond": "C-O", "radicals_formed": "[CH]=O + [O]CCCl", "bond_dissociation_enthalpy_kcal_per_mol": 99.3}
{"bond": "C-H", "radicals_formed": "O=[C]OCCCl + [H]", "bond_dissociation_enthalpy_kcal_per_mol": 99.5}

NCC=O:

{"bond": "C-H", "radicals_formed": "N[CH]C=O + [H]", "bond_dissociation_enthalpy_kcal_per_mol": 74.9}
{"bond": "C-C", "radicals_formed": "[CH2]N + [CH]=O", "bond_dissociation_enthalpy_kcal_per_mol": 76.9}
{"bond": "C-N", "radicals_formed": "[NH2] + [CH2]C=O", "bond_dissociation_enthalpy_kcal_per_mol": 79.3}
{"bond": "C-H", "radicals_formed": "NC[C]=O + [H]", "bond_dissociation_enthalpy_kcal_per_mol": 88.9}
{"bond": "N-H", "radicals_formed": "[NH]CC=O + [H]", "bond_dissociation_enthalpy_kcal_per_mol": 100.8}

CSc1cncs1:

{"bond": "C-S", "radicals_formed": "[CH3] + [S]c1cncs1", "bond_dissociation_enthalpy_kcal_per_mol": 63.3}
{"bond": "C-S", "radicals_formed": "C[S] + [c]1cncs1", "bond_dissociation_enthalpy_kcal_per_mol": 91.4}
{"bond": "C-H", "radicals_formed": "[CH2]Sc1cncs1 + [H]", "bond_dissociation_enthalpy_kcal_per_mol": 95.0}
{"bond": "C-H", "radicals_formed": "CSc1cn[c]s1 + [H]", "bond_dissociation_enthalpy_kcal_per_mol": 110.1}
{"bond": "C-H", "radicals_formed": "CSc1[c]ncs1 + [H]", "bond_dissociation_enthalpy_kcal_per_mol": 115.0}

O=C(O)C(CO)CO:

{"bond": "C-C", "radicals_formed": "O=C(O)[CH]CO + [CH2]O", "bond_dissociation_enthalpy_kcal_per_mol": 83.7}
{"bond": "C-C", "radicals_formed": "O=[C]O + OC[CH]CO", "bond_dissociation_enthalpy_kcal_per_mol": 95.4}
{"bond": "C-O", "radicals_formed": "[CH2]C(CO)C(=O)O + [OH]", "bond_dissociation_enthalpy_kcal_per_mol": 96.6}
{"bond": "C-H", "radicals_formed": "O=C(O)[C](CO)CO + [H]", "bond_dissociation_enthalpy_kcal_per_mol": 97.2}
{"bond": "C-H", "radicals_formed": "O=C(O)C([CH]O)CO + [H]", "bond_dissociation_enthalpy_kcal_per_mol": 97.9}
{"bond": "O-H", "radicals_formed": "[O]CC(CO)C(=O)O + [H]", "bond_dissociation_enthalpy_kcal_per_mol": 107.9}
{"bond": "C-O", "radicals_formed": "O=[C]C(CO)CO + [OH]", "bond_dissociation_enthalpy_kcal_per_mol": 111.0}
{"bond": "O-H", "radicals_formed": "[O]C(=O)C(CO)CO + [H]", "bond_dissociation_enthalpy_kcal_per_mol": 112.1}

C=CC1CCSCS1:

{"bond": "C-H", "radicals_formed": "C=C[C]1CCSCS1 + [H]", "bond_dissociation_enthalpy_kcal_per_mol": 81.5}
{"bond": "C-H", "radicals_formed": "C=CC1CCS[CH]S1 + [H]", "bond_dissociation_enthalpy_kcal_per_mol": 88.5}
{"bond": "C-H", "radicals_formed": "C=CC1C[CH]SCS1 + [H]", "bond_dissociation_enthalpy_kcal_per_mol": 93.5}
{"bond": "C-C", "radicals_formed": "[CH]=C + [CH]1CCSCS1", "bond_dissociation_enthalpy_kcal_per_mol": 93.8}
{"bond": "C-H", "radicals_formed": "C=CC1[CH]CSCS1 + [H]", "bond_dissociation_enthalpy_kcal_per_mol": 96.8}
{"bond": "C-H", "radicals_formed": "C=[C]C1CCSCS1 + [H]", "bond_dissociation_enthalpy_kcal_per_mol": 109.0}
{"bond": "C-H", "radicals_formed": "[CH]=CC1CCSCS1 + [H]", "bond_dissociation_enthalpy_kcal_per_mol": 111.3}